**Calculated conformers (isolated molecules, atoms numbered as in the SMILES, hydrogens last, from a machine-learned potential, ±0.4 kJ/mol)**

c1nn[nH]c1[C@@H]1CO1

{"conformer": "1", "shape": "N4-C5-C6-C7 57°", "delta_e_kj_per_mol": 0.00}
{"conformer": "2", "shape": "N4-C5-C6-C7 -122°", "delta_e_kj_per_mol": 8.73}

CC(C)(C)C[C@@H](C#N)C(=O)O

{"conformer": "1", "shape": "C1-C2-C5-C6 -68°; C2-C5-C6-C7 156°; C5-C6-C9-O10 -30°; C6-C9-O11-H24 177°", "delta_e_kj_per_mol": 0.00}
{"conformer": "2", "shape": "C1-C2-C5-C6 66°; C2-C5-C6-C7 82°; C5-C6-C9-O10 99°; C6-C9-O11-H24 177°", "delta_e_kj_per_mol": 2.32}
{"conformer": "3", "shape": "C1-C2-C5-C6 -70°; C2-C5-C6-C7 -70°; C5-C6-C9-O10 -117°; C6-C9-O11-H24 -179°", "delta_e_kj_per_mol": 6.86}
{"conformer": "4", "shape": "C1-C2-C5-C6 -177°; C2-C5-C6-C7 81°; C5-C6-C9-O10 52°; C6-C9-O11-H24 2°", "delta_e_kj_per_mol": 12.03}

CN(C)[C@H]1CC[C@H](C)CC1

{"conformer": "1", "shape": "C1-N2-C4-C5 58°; N2 on C4 equatorial; C8 on C7 equatorial", "delta_e_kj_per_mol": 0.00}
{"conformer": "2", "shape": "C1-N2-C4-C5 -171°", "delta_e_kj_per_mol": 23.73}
{"conformer": "3", "shape": "C1-N2-C4-C5 73°", "delta_e_kj_per_mol": 25.29}

CS[C@@H](O)c1nc(C(=O)O)n[nH]1

{"conformer": "1", "shape": "C1-S2-C3-O4 -70°; S2-C3-O4-H17 -44°; S2-C3-C5-N6 60°; N6-C7-C8-O9 -180°; C7-C8-O10-H18 0°; hydrogen bond O10-H···N6 2.09 Å", "delta_e_kj_per_mol": 0.00}
{"conformer": "2", "shape": "C1-S2-C3-O4 -62°; S2-C3-O4-H17 132°; S2-C3-C5-N6 -136°; N6-C7-C8-O9 2°; C7-C8-O10-H18 -180°; hydrogen bond O4-H···N6 2.10 Å", "delta_e_kj_per_mol": 3.64}
{"conformer": "3", "shape": "C1-S2-C3-O4 -71°; S2-C3-O4-H17 -42°; S2-C3-C5-N6 60°; N6-C7-C8-O9 0°; C7-C8-O10-H18 0°; hydrogen bond O10-H···N11 2.11 Å", "delta_e_kj_per_mol": 4.71}
{"conformer": "4", "shape": "C1-S2-C3-O4 -71°; S2-C3-O4-H17 -41°; S2-C3-C5-N6 60°; N6-C7-C8-O9 178°; C7-C8-O10-H18 180°", "delta_e_kj_per_mol": 5.62}
{"conformer": "5", "shape": "C1-S2-C3-O4 164°; S2-C3-O4-H17 -50°; S2-C3-C5-N6 75°; N6-C7-C8-O9 0°; C7-C8-O10-H18 0°; hydrogen bond O10-H···N11 2.12 Å", "delta_e_kj_per_mol": 6.80}

C=CC[C@@H](C)C(F)(F)F

{"conformer": "1", "shape": "C1-C2-C3-C4 -120°; C2-C3-C4-C5 66°; C3-C4-C6-F7 -62°", "delta_e_kj_per_mol": 0.00}
{"conformer": "2", "shape": "C1-C2-C3-C4 113°; C2-C3-C4-C5 -56°; C3-C4-C6-F7 171°", "delta_e_kj_per_mol": 4.47}
{"conformer": "3", "shape": "C1-C2-C3-C4 9°; C2-C3-C4-C5 74°; C3-C4-C6-F7 60°", "delta_e_kj_per_mol": 4.52}
{"conformer": "4", "shape": "C1-C2-C3-C4 -111°; C2-C3-C4-C5 166°; C3-C4-C6-F7 -59°", "delta_e_kj_per_mol": 5.61}
{"conformer": "5", "shape": "C1-C2-C3-C4 129°; C2-C3-C4-C5 170°; C3-C4-C6-F7 -58°", "delta_e_kj_per_mol": 6.32}

O=C[C@@H]1C[C@@H]2CCO[C@]2(Cc2cccc3ncncc23)C1

{"conformer": "1", "shape": "O1-C2-C3-C4 -123°; O8-C9-C10-C11 68°; C9-C10-C11-C12 97°", "delta_e_kj_per_mol": 0.00}
{"conformer": "2", "shape": "O1-C2-C3-C4 -22°; O8-C9-C10-C11 -176°; C9-C10-C11-C12 -90°", "delta_e_kj_per_mol": 0.64}
{"conformer": "3", "shape": "O1-C2-C3-C4 7°; O8-C9-C10-C11 67°; C9-C10-C11-C12 -79°", "delta_e_kj_per_mol": 4.91}
{"conformer": "4", "shape": "O1-C2-C3-C4 -22°; O8-C9-C10-C11 -67°; C9-C10-C11-C12 30°", "delta_e_kj_per_mol": 7.67}
{"conformer": "5", "shape": "O1-C2-C3-C4 -122°; O8-C9-C10-C11 65°; C9-C10-C11-C12 97°", "delta_e_kj_per_mol": 9.13}